Proton affinities (computed, isolated molecules, 298.15 K, ±0.02 eV)

N#Cc1cccnc1-c1ccccc1:

ion formed: atom; proton affinity (eV)
N#Cc1ccc[nH+]c1-c1ccccc1: N; 9.467
[NH+]#Cc1cccnc1-c1ccccc1: N; 8.463

N#Cc1cccnc1Br:

N#Cc1ccc[nH+]c1Br: N; 8.922
[NH+]#Cc1cccnc1Br: N; 8.195

N#Cc1cccnc1C1CC1:

N#Cc1ccc[nH+]c1C1CC1: N; 9.323
[NH+]#Cc1cccnc1C1CC1: N; 8.408

N#Cc1cccnc1C=O:

N#Cc1ccc[nH+]c1C=O: N; 9.051
N#Cc1cccnc1C=[OH+]: O; 8.402
[NH+]#Cc1cccnc1C=O: N; 8.394

N#Cc1cccnc1CN:

N#Cc1ccc[nH+]c1CN: N; 9.697
N#Cc1cccnc1C[NH3+]: N; 9.594
[NH+]#Cc1cccnc1CN: N; 8.259

N#Cc1cccnc1CO:

N#Cc1ccc[nH+]c1CO: N; 9.409
[NH+]#Cc1cccnc1CO: N; 8.457